Conformers, calculated (isolated molecules, atoms numbered as in the SMILES, hydrogens last, ±0.4 kJ/mol):

**O=C(O)c1csc(C(=O)O)n1**

conformer: shape | energy above the lowest (kJ/mol)
1: O1-C2-O3-H12 0°; O1-C2-C4-C5 0°; S6-C7-C8-O9 0°; C7-C8-O10-H14 0°; hydrogen bond O10-H···N11 2.13 Å | 0.00
2: O1-C2-O3-H12 0°; O1-C2-C4-C5 -179°; S6-C7-C8-O9 0°; C7-C8-O10-H14 0°; hydrogen bond O10-H···N11 2.13 Å | 1.52
3: O1-C2-O3-H12 180°; O1-C2-C4-C5 0°; S6-C7-C8-O9 0°; C7-C8-O10-H14 -180°; hydrogen bond O3-H···N11 2.10 Å | 2.33
4: O1-C2-O3-H12 180°; O1-C2-C4-C5 0°; S6-C7-C8-O9 0°; C7-C8-O10-H14 0°; hydrogen bond O3-H···N11 2.15 Å; hydrogen bond O10-H···N11 2.19 Å | 4.08
5: O1-C2-O3-H12 -180°; O1-C2-C4-C5 0°; S6-C7-C8-O9 -180°; C7-C8-O10-H14 180°; hydrogen bond O3-H···N11 2.10 Å | 5.85

**C=C[C@@H](O/C=C/CO)c1ccc(C(F)(F)F)cc1**

1: C1-C2-C3-O4 -131°; C2-C3-O4-C5 -164°; C3-O4-C5-C6 0°; C5-C6-C7-O8 118°; C6-C7-O8-H27 -50° | 0.00
2: C1-C2-C3-O4 0°; C2-C3-O4-C5 -166°; C3-O4-C5-C6 -3°; C5-C6-C7-O8 105°; C6-C7-O8-H27 49° | 6.55
3: C1-C2-C3-O4 -130°; C2-C3-O4-C5 -81°; C3-O4-C5-C6 2°; C5-C6-C7-O8 116°; C6-C7-O8-H27 -53° | 6.75
4: C1-C2-C3-O4 124°; C2-C3-O4-C5 -166°; C3-O4-C5-C6 -2°; C5-C6-C7-O8 116°; C6-C7-O8-H27 170° | 6.84
5: C1-C2-C3-O4 125°; C2-C3-O4-C5 -167°; C3-O4-C5-C6 -3°; C5-C6-C7-O8 -1°; C6-C7-O8-H27 -180° | 8.09

**CCC(=O)O[C@@H](C)Cc1ccc(C)cc1**

1: C1-C2-C3-O4 -1°; C2-C3-O5-C6 179°; C3-O5-C6-C7 157°; O5-C6-C8-C9 172°; C6-C8-C9-C10 -75° | 0.00
2: C1-C2-C3-O4 2°; C2-C3-O5-C6 177°; C3-O5-C6-C7 87°; O5-C6-C8-C9 63°; C6-C8-C9-C10 85° | 1.50
3: C1-C2-C3-O4 -9°; C2-C3-O5-C6 172°; C3-O5-C6-C7 132°; O5-C6-C8-C9 57°; C6-C8-C9-C10 81° | 2.12
4: C1-C2-C3-O4 2°; C2-C3-O5-C6 -180°; C3-O5-C6-C7 82°; O5-C6-C8-C9 175°; C6-C8-C9-C10 107° | 2.48
5: C1-C2-C3-O4 -99°; C2-C3-O5-C6 -178°; C3-O5-C6-C7 156°; O5-C6-C8-C9 173°; C6-C8-C9-C10 104° | 3.54

**NCc1cc(NCC(=O)C2CCCCC2)ccn1**

1: H19-N1-C2-C3 63°; N1-C2-C3-C4 -130°; C4-C5-N6-C7 169°; C5-N6-C7-C8 -167°; N6-C7-C8-O9 10°; C8 on C10 equatorial | 0.00
2: H19-N1-C2-C3 52°; N1-C2-C3-C4 129°; C4-C5-N6-C7 21°; C5-N6-C7-C8 70°; N6-C7-C8-O9 10°; C8 on C10 equatorial | 11.12
3: H19-N1-C2-C3 178°; N1-C2-C3-C4 74°; C4-C5-N6-C7 166°; C5-N6-C7-C8 81°; N6-C7-C8-O9 -139°; C8 on C10 equatorial | 15.56
4: H19-N1-C2-C3 -170°; N1-C2-C3-C4 17°; C4-C5-N6-C7 -163°; C5-N6-C7-C8 178°; N6-C7-C8-O9 161°; C8 on C10 equatorial | 22.73
5: H19-N1-C2-C3 -67°; N1-C2-C3-C4 64°; C4-C5-N6-C7 -167°; C5-N6-C7-C8 -81°; N6-C7-C8-O9 139°; C8 on C10 equatorial | 24.43

**C(/C=C\[C@@H]1CO1)=C/Cc1ccccc1**

1: C7-C1-C2-C3 174°; C2-C3-C4-C5 -148°; C1-C7-C8-C9 115°; C7-C8-C9-C10 -53° | 0.00
2: C7-C1-C2-C3 175°; C2-C3-C4-C5 -148°; C1-C7-C8-C9 -106°; C7-C8-C9-C10 -128° | 0.05
3: C7-C1-C2-C3 178°; C2-C3-C4-C5 73°; C1-C7-C8-C9 -106°; C7-C8-C9-C10 54° | 6.13
4: C7-C1-C2-C3 178°; C2-C3-C4-C5 -63°; C1-C7-C8-C9 -113°; C7-C8-C9-C10 71° | 7.05
5: C7-C1-C2-C3 -53°; C2-C3-C4-C5 -164°; C1-C7-C8-C9 -125°; C7-C8-C9-C10 75° | 7.45

**C(=C/Cc1ccccc1)/C=C/[C@@H]1CO1**

1: C1-C2-C3-C4 109°; C2-C3-C4-C5 -65°; C2-C1-C10-C11 -178°; C10-C11-C12-C13 68° | 0.00
2: C1-C2-C3-C4 115°; C2-C3-C4-C5 107°; C2-C1-C10-C11 180°; C10-C11-C12-C13 66° | 0.18
3: C1-C2-C3-C4 109°; C2-C3-C4-C5 -78°; C2-C1-C10-C11 -178°; C10-C11-C12-C13 67° | 0.46
4: C1-C2-C3-C4 78°; C2-C3-C4-C5 39°; C2-C1-C10-C11 179°; C10-C11-C12-C13 -151° | 2.78
5: C1-C2-C3-C4 -84°; C2-C3-C4-C5 110°; C2-C1-C10-C11 175°; C10-C11-C12-C13 65° | 2.96